## Computed conformers of O=CN(CB(O)O)CC1CC1 (isolated molecules, atoms numbered as in the SMILES, hydrogens last, ±0.1 kcal/mol)

conformer	shape	energy above the lowest (kcal/mol)
1	O1-C2-N3-C4 -1°; C2-N3-C4-B5 70°; N3-C4-B5-O6 125°; C4-B5-O6-H15 177°; C4-B5-O7-H16 -1°; hydrogen bond O7-H···O1 1.85 Å	0.00
2	O1-C2-N3-C4 8°; C2-N3-C4-B5 -49°; N3-C4-B5-O6 -41°; C4-B5-O6-H15 14°; C4-B5-O7-H16 176°	4.40
3	O1-C2-N3-C4 1°; C2-N3-C4-B5 -36°; N3-C4-B5-O6 -62°; C4-B5-O6-H15 -180°; C4-B5-O7-H16 -20°	4.41
4	O1-C2-N3-C4 3°; C2-N3-C4-B5 -73°; N3-C4-B5-O6 -126°; C4-B5-O6-H15 1°; C4-B5-O7-H16 2°; hydrogen bond O7-H···O1 1.87 Å	4.73
5	O1-C2-N3-C4 -178°; C2-N3-C4-B5 96°; N3-C4-B5-O6 -7°; C4-B5-O6-H15 6°; C4-B5-O7-H16 -1°	6.47